Geometry (computed, gas phase, Å, at the energy minimum)

Fc1n[nH]c(NC[C@H](OC(F)F)C(F)F)c1Nc1nnon1, C8H8F5N7O2

30
Fc1n[nH]c(NC[C@H](OC(F)F)C(F)F)c1Nc1nnon1
F 4.878 0.170 1.168
C 3.570 0.093 1.346
N 3.039 0.308 2.521
N 1.709 0.120 2.284
C 1.430 -0.235 1.011
N 0.163 -0.512 0.541
C -0.954 -0.115 1.379
C -2.234 -0.314 0.599
O -2.239 0.645 -0.468
C -2.576 0.170 -1.689
F -3.799 -0.413 -1.669
F -1.717 -0.795 -2.093
C -3.468 -0.080 1.449
F -3.384 1.111 2.086
F -3.525 -1.046 2.401
C 2.647 -0.259 0.348
N 2.919 -0.632 -0.983
C 2.437 0.067 -2.043
N 1.260 0.787 -1.974
N 1.044 1.246 -3.128
O 2.050 0.842 -3.956
N 2.949 0.089 -3.243
H 1.065 0.273 3.035
H 0.063 -0.166 -0.406
H -0.895 0.933 1.689
H -0.990 -0.744 2.270
H -2.277 -1.328 0.202
H -2.567 0.988 -2.400
H -4.388 -0.098 0.869
H 3.792 -1.103 -1.148

Rotational constants (GHz): 0.361, 0.190, 0.132

Fc1nc(C(F)F)ns1, C3HF3N2S

10
Fc1nc(C(F)F)ns1
F -1.730 1.948 1.836
C -1.160 1.305 0.851
N -0.302 0.360 1.023
C 0.061 -0.062 -0.225
C 1.052 -1.176 -0.387
F 2.214 -0.849 0.221
F 0.582 -2.295 0.208
N -0.454 0.489 -1.296
S -1.506 1.660 -0.793
H 1.242 -1.381 -1.438

Rotational constants (GHz): 2.842, 0.895, 0.775

Fc1nc(Cc2ccc(C(F)(F)F)[nH]2)cs1, C9H6F4N2S

22
Fc1nc(Cc2ccc(C(F)(F)F)[nH]2)cs1
F 0.001 3.377 2.617
C -0.804 2.421 2.203
N -0.722 1.902 1.033
C -1.699 0.926 0.899
C -1.788 0.183 -0.398
C -0.540 -0.576 -0.722
C -0.365 -1.872 -1.153
C 1.027 -2.076 -1.342
C 1.646 -0.897 -1.017
C 3.082 -0.542 -1.006
F 3.495 -0.147 0.211
F 3.834 -1.579 -1.371
F 3.363 0.476 -1.837
N 0.691 0.012 -0.651
C -2.488 0.748 1.991
S -2.023 1.824 3.254
H -2.620 -0.517 -0.360
H -2.001 0.903 -1.192
H -1.152 -2.588 -1.316
H 1.520 -2.972 -1.673
H 0.845 0.940 -0.290
H -3.301 0.054 2.120

Rotational constants (GHz): 0.868, 0.248, 0.208

Fc1nc(Cl)ns1, C2ClFN2S

7
Fc1nc(Cl)ns1
F -0.103 -1.711 1.742
C -0.111 -0.724 0.885
N 0.443 -0.797 -0.277
C 0.227 0.416 -0.871
Cl 0.836 0.673 -2.441
N -0.428 1.365 -0.261
S -0.863 0.778 1.224

Rotational constants (GHz): 4.281, 1.266, 0.977